Electron affinities of radicals (calculated, gas phase, 298.15 K, machine-learned potential, ±0.6 kcal/mol)

| radical | anion | electron affinity (kcal/mol) |
| --- | --- | --- |
| COC(=O)[C](N)C(=O)NCOc1ccccc1 | COC(=O)[C-](N)C(=O)NCOc1ccccc1 | 43.3 |
| COC(=O)C(N)C(=O)[N]COc1ccccc1 | COC(=O)C(N)C(=O)[N-]COc1ccccc1 | 78.8 |
| COC(=O)[C](N)C(=O)NCS(C)(=O)=O | COC(=O)[C-](N)C(=O)NCS(C)(=O)=O | 60.5 |
| COC(=O)C(N)C(=O)[N]CS(C)(=O)=O | COC(=O)C(N)C(=O)[N-]CS(C)(=O)=O | 91.3 |
| COC(=O)C(N)C(=O)N[CH]S(C)(=O)=O | COC(=O)C(N)C(=O)N[CH-]S(C)(=O)=O | 46.9 |
| [CH2]S(=O)(=O)CNC(=O)C(N)C(=O)OC | [CH2-]S(=O)(=O)CNC(=O)C(N)C(=O)OC | 64.0 |
| COC(=O)[CH]NC(=O)C(C)N | COC(=O)[CH-]NC(=O)C(C)N | 38.5 |
| COC(=O)C[N]C(=O)C(C)N | COC(=O)C[N-]C(=O)C(C)N | 70.1 |
| COC(=O)CNC(=O)[C](C)N | COC(=O)CNC(=O)[C-](C)N | 21.2 |
| COC(=O)[CH]NC(=O)C(N)Br | COC(=O)[CH-]NC(=O)C(N)Br | 45.9 |
| COC(=O)C[N]C(=O)C(N)Br | COC(=O)C[N-]C(=O)C(N)Br | 80.4 |
| COC(=O)CNC(=O)[C](N)Br | COC(=O)CNC(=O)[C-](N)Br | 33.7 |
| COC(=O)[CH]NC(=O)C(N)C#N | COC(=O)[CH-]NC(=O)C(N)C#N | 47.8 |
| COC(=O)C[N]C(=O)C(N)C#N | COC(=O)C[N-]C(=O)C(N)C#N | 83.0 |
| COC(=O)CNC(=O)[C](N)C#N | COC(=O)CNC(=O)[C-](N)C#N | 50.3 |
| COC(=O)CNC(=O)C([NH])C#N | COC(=O)CNC(=O)C([NH-])C#N | 55.2 |
| COC(=O)[CH]NC(=O)C(N)C(=O)O | COC(=O)[CH-]NC(=O)C(N)C(=O)O | 55.1 |
| COC(=O)C[N]C(=O)C(N)C(=O)O | COC(=O)C[N-]C(=O)C(N)C(=O)O | 91.7 |
| COC(=O)CNC(=O)[C](N)C(=O)O | COC(=O)CNC(=O)[C-](N)C(=O)O | 50.0 |
| COC(=O)CNC(=O)C(N)C([O])=O | COC(=O)CNC(=O)C(N)C(=O)[O-] | 96.8 |